**Enthalpies of homolysis, calculated (isolated molecules, 298.15 K, ±2 kJ/mol)**

**O=c1cc([N+](=O)[O-])oc2ccccc12**

bond,radicals formed,enthalpy of homolysis (kJ/mol)
C-H,O=c1[c]c([N+](=O)[O-])oc2ccccc12 + [H] (hydrogen atom),497
C-H,O=c1cc([N+](=O)[O-])oc2[c]cccc12 + [H] (hydrogen atom),485
C-H,O=c1cc([N+](=O)[O-])oc2c[c]ccc12 + [H] (hydrogen atom),475
C-H,O=c1cc([N+](=O)[O-])oc2cc[c]cc12 + [H] (hydrogen atom),477
C-H,O=c1cc([N+](=O)[O-])oc2ccc[c]c12 + [H] (hydrogen atom),484
C-N,O=c1c[c]oc2ccccc12 + O=[N+][O-],276

**Nc1ccc(C2NC(=O)C2c2ccccc2)cc1**

bond,radicals formed,enthalpy of homolysis (kJ/mol)
C-N,[NH2] (amino radical) + O=C1NC(c2cc[c]cc2)C1c1ccccc1,438
C-C,Nc1cc[c]cc1 + O=C1N[CH]C1c1ccccc1,438
C-C,Nc1ccc(C2[CH]C(=O)N2)cc1 + [c]1ccccc1 (phenyl radical),436
N-H,[NH]c1ccc(C2NC(=O)C2c2ccccc2)cc1 + [H] (hydrogen atom),380
C-H,Nc1[c]cc(C2NC(=O)C2c2ccccc2)cc1 + [H] (hydrogen atom),474
C-H,Nc1c[c]c(C2NC(=O)C2c2ccccc2)cc1 + [H] (hydrogen atom),471
C-H,Nc1ccc([C]2NC(=O)C2c2ccccc2)cc1 + [H] (hydrogen atom),361
N-H,Nc1ccc(C2[N]C(=O)C2c2ccccc2)cc1 + [H] (hydrogen atom),455
C-H,Nc1ccc(C2NC(=O)[C]2c2ccccc2)cc1 + [H] (hydrogen atom),360
C-H,Nc1ccc(C2NC(=O)C2c2[c]cccc2)cc1 + [H] (hydrogen atom),471
C-H,Nc1ccc(C2NC(=O)C2c2c[c]ccc2)cc1 + [H] (hydrogen atom),471
C-H,Nc1ccc(C2NC(=O)C2c2cc[c]cc2)cc1 + [H] (hydrogen atom),472

**CC(=O)OCC(C)OC(=O)Cc1ccccc1**

bond,radicals formed,enthalpy of homolysis (kJ/mol)
C-C,[CH3] (methyl radical) + CC(CO[C]=O)OC(=O)Cc1ccccc1,399
C-O,C[C]=O (acetyl radical) + CC(C[O])OC(=O)Cc1ccccc1,423
C-O,CC([O])=O + [CH2]C(C)OC(=O)Cc1ccccc1,379
C-C,[CH2]OC(C)=O + C[CH]OC(=O)Cc1ccccc1,376
C-C,CC(=O)OC[CH]OC(=O)Cc1ccccc1 + [CH3] (methyl radical),378
C-O,C[CH]COC(C)=O + [O]C(=O)Cc1ccccc1,384
C-O,CC(=O)OCC(C)[O] + O=[C]Cc1ccccc1,430
C-C,CC(=O)OCC(C)O[C]=O + [CH2]c1ccccc1 (benzyl radical),338
C-C,[CH2]C(=O)OC(C)COC(C)=O + [c]1ccccc1 (phenyl radical),414
C-H,[CH2]C(=O)OCC(C)OC(=O)Cc1ccccc1 + [H] (hydrogen atom),414
C-H,CC(=O)O[CH]C(C)OC(=O)Cc1ccccc1 + [H] (hydrogen atom),419
C-H,C[C](COC(C)=O)OC(=O)Cc1ccccc1 + [H] (hydrogen atom),416
C-H,[CH2]C(COC(C)=O)OC(=O)Cc1ccccc1 + [H] (hydrogen atom),432
C-H,CC(=O)OCC(C)OC(=O)[CH]c1ccccc1 + [H] (hydrogen atom),354
C-H,CC(=O)OCC(C)OC(=O)Cc1[c]cccc1 + [H] (hydrogen atom),471
C-H,CC(=O)OCC(C)OC(=O)Cc1c[c]ccc1 + [H] (hydrogen atom),471
C-H,CC(=O)OCC(C)OC(=O)Cc1cc[c]cc1 + [H] (hydrogen atom),472

**O=C(O)CCC(=O)ON=CS**

bond,radicals formed,enthalpy of homolysis (kJ/mol)
C-O,O=[C]CCC(=O)ON=CS + [OH] (hydroxyl radical),462
C-C,O=[C]O + [CH2]CC(=O)ON=CS,396
C-C,[CH2]C(=O)O + [CH2]C(=O)ON=CS,349
C-C,[CH2]CC(=O)O + O=[C]ON=CS,390
C-O,O=[C]CCC(=O)O + [O]N=CS,319
N-O,[O]C(=O)CCC(=O)O + [N]=CS,221
C-S,[CH]=NOC(=O)CCC(=O)O + [SH] (sulfanyl radical),352
O-H,[O]C(=O)CCC(=O)ON=CS + [H] (hydrogen atom),463
C-H,O=C(O)[CH]CC(=O)ON=CS + [H] (hydrogen atom),400
C-H,O=C(O)C[CH]C(=O)ON=CS + [H] (hydrogen atom),401
C-H,O=C(O)CCC(=O)ON=[C]S + [H] (hydrogen atom),439
S-H,O=C(O)CCC(=O)ON=C[S] + [H] (hydrogen atom),369

**OCc1nccc(S)n1**

bond,radicals formed,enthalpy of homolysis (kJ/mol)
C-O,[OH] (hydroxyl radical) + [CH2]c1nccc(S)n1,360
C-C,[CH2]O + Sc1ccn[c]n1,420
C-S,OCc1n[c]ccn1 + [SH] (sulfanyl radical),358
O-H,[O]Cc1nccc(S)n1 + [H] (hydrogen atom),457
C-H,O[CH]c1nccc(S)n1 + [H] (hydrogen atom),335
C-H,OCc1n[c]cc(S)n1 + [H] (hydrogen atom),452
C-H,OCc1nc[c]c(S)n1 + [H] (hydrogen atom),483
S-H,OCc1nccc([S])n1 + [H] (hydrogen atom),374

**O=C(NC[N+](=O)[O-])OCc1ccccc1**

bond,radicals formed,enthalpy of homolysis (kJ/mol)
C-N,O=[C]OCc1ccccc1 + [NH]C[N+](=O)[O-],424
C-N,[NH]C(=O)OCc1ccccc1 + [CH2][N+](=O)[O-],409
C-O,O=[C]NC[N+](=O)[O-] + [O]Cc1ccccc1,430
C-O,[O]C(=O)NC[N+](=O)[O-] + [CH2]c1ccccc1 (benzyl radical),333
C-C,[CH2]OC(=O)NC[N+](=O)[O-] + [c]1ccccc1 (phenyl radical),430
N-H,O=C([N]C[N+](=O)[O-])OCc1ccccc1 + [H] (hydrogen atom),468
C-H,O=C(N[CH][N+](=O)[O-])OCc1ccccc1 + [H] (hydrogen atom),373
C-H,O=C(NC[N+](=O)[O-])O[CH]c1ccccc1 + [H] (hydrogen atom),371
C-H,O=C(NC[N+](=O)[O-])OCc1[c]cccc1 + [H] (hydrogen atom),472
C-H,O=C(NC[N+](=O)[O-])OCc1c[c]ccc1 + [H] (hydrogen atom),472
C-H,O=C(NC[N+](=O)[O-])OCc1cc[c]cc1 + [H] (hydrogen atom),472
C-N,[CH2]NC(=O)OCc1ccccc1 + O=[N+][O-],235